Bond strengths (calculated, isolated molecules, 298.15 K, some bonds left out, ±0.5 kcal/mol):

ON=Cc1nnc[nH]1

{"bond": "N-O", "radicals_formed": "[OH] (hydroxyl radical) + [N]=Cc1nnc[nH]1", "bond_dissociation_enthalpy_kcal_per_mol": 65.0}
{"bond": "C-C", "radicals_formed": "[CH]=NO + [c]1nnc[nH]1", "bond_dissociation_enthalpy_kcal_per_mol": 121.1}
{"bond": "O-H", "radicals_formed": "[O]N=Cc1nnc[nH]1 + [H] (hydrogen atom)", "bond_dissociation_enthalpy_kcal_per_mol": 85.0}
{"bond": "C-H", "radicals_formed": "ON=[C]c1nnc[nH]1 + [H] (hydrogen atom)", "bond_dissociation_enthalpy_kcal_per_mol": 109.9}
{"bond": "C-H", "radicals_formed": "ON=Cc1nn[c][nH]1 + [H] (hydrogen atom)", "bond_dissociation_enthalpy_kcal_per_mol": 119.2}
{"bond": "N-H", "radicals_formed": "ON=CC1=NN=C[N]1 + [H] (hydrogen atom)", "bond_dissociation_enthalpy_kcal_per_mol": 101.4}

ON=Cc1nnco1

{"bond": "N-O", "radicals_formed": "[OH] (hydroxyl radical) + [N]=Cc1nnco1", "bond_dissociation_enthalpy_kcal_per_mol": 64.4}
{"bond": "C-C", "radicals_formed": "[CH]=NO + [c]1nnco1", "bond_dissociation_enthalpy_kcal_per_mol": 119.7}
{"bond": "O-H", "radicals_formed": "[O]N=Cc1nnco1 + [H] (hydrogen atom)", "bond_dissociation_enthalpy_kcal_per_mol": 84.6}
{"bond": "C-H", "radicals_formed": "ON=[C]c1nnco1 + [H] (hydrogen atom)", "bond_dissociation_enthalpy_kcal_per_mol": 107.7}
{"bond": "C-H", "radicals_formed": "ON=Cc1nn[c]o1 + [H] (hydrogen atom)", "bond_dissociation_enthalpy_kcal_per_mol": 121.3}

ON=Cc1nncs1

{"bond": "N-O", "radicals_formed": "[OH] (hydroxyl radical) + [N]=Cc1nncs1", "bond_dissociation_enthalpy_kcal_per_mol": 64.4}
{"bond": "C-C", "radicals_formed": "[CH]=NO + [c]1nncs1", "bond_dissociation_enthalpy_kcal_per_mol": 113.9}
{"bond": "O-H", "radicals_formed": "[O]N=Cc1nncs1 + [H] (hydrogen atom)", "bond_dissociation_enthalpy_kcal_per_mol": 84.1}
{"bond": "C-H", "radicals_formed": "ON=[C]c1nncs1 + [H] (hydrogen atom)", "bond_dissociation_enthalpy_kcal_per_mol": 107.9}
{"bond": "C-H", "radicals_formed": "ON=Cc1nn[c]s1 + [H] (hydrogen atom)", "bond_dissociation_enthalpy_kcal_per_mol": 114.0}

ON=Cc1nnn[nH]1

{"bond": "N-O", "radicals_formed": "[OH] (hydroxyl radical) + [N]=Cc1nnn[nH]1", "bond_dissociation_enthalpy_kcal_per_mol": 66.2}
{"bond": "C-C", "radicals_formed": "[CH]=NO + [c]1nnn[nH]1", "bond_dissociation_enthalpy_kcal_per_mol": 122.2}
{"bond": "O-H", "radicals_formed": "[O]N=Cc1nnn[nH]1 + [H] (hydrogen atom)", "bond_dissociation_enthalpy_kcal_per_mol": 85.5}
{"bond": "C-H", "radicals_formed": "ON=[C]c1nnn[nH]1 + [H] (hydrogen atom)", "bond_dissociation_enthalpy_kcal_per_mol": 110.3}
{"bond": "N-H", "radicals_formed": "ON=CC1=NN=N[N]1 + [H] (hydrogen atom)", "bond_dissociation_enthalpy_kcal_per_mol": 107.3}

ON=Cc1nnoc1C(F)F

{"bond": "N-O", "radicals_formed": "[OH] (hydroxyl radical) + [N]=Cc1nnoc1C(F)F", "bond_dissociation_enthalpy_kcal_per_mol": 64.4}
{"bond": "C-C", "radicals_formed": "[CH]=NO + FC(F)c1[c]nno1", "bond_dissociation_enthalpy_kcal_per_mol": 121.0}
{"bond": "C-F", "radicals_formed": "ON=Cc1nnoc1[CH]F + [F] (fluorine atom)", "bond_dissociation_enthalpy_kcal_per_mol": 101.9}
{"bond": "O-H", "radicals_formed": "[O]N=Cc1nnoc1C(F)F + [H] (hydrogen atom)", "bond_dissociation_enthalpy_kcal_per_mol": 86.2}
{"bond": "C-H", "radicals_formed": "ON=[C]c1nnoc1C(F)F + [H] (hydrogen atom)", "bond_dissociation_enthalpy_kcal_per_mol": 106.9}
{"bond": "C-H", "radicals_formed": "ON=Cc1nnoc1[C](F)F + [H] (hydrogen atom)", "bond_dissociation_enthalpy_kcal_per_mol": 93.3}

ON=Cc1nnon1

{"bond": "N-O", "radicals_formed": "[OH] (hydroxyl radical) + [N]=Cc1nnon1", "bond_dissociation_enthalpy_kcal_per_mol": 64.9}
{"bond": "C-C", "radicals_formed": "[CH]=NO + [c]1nnon1", "bond_dissociation_enthalpy_kcal_per_mol": 119.8}
{"bond": "O-H", "radicals_formed": "[O]N=Cc1nnon1 + [H] (hydrogen atom)", "bond_dissociation_enthalpy_kcal_per_mol": 84.4}
{"bond": "C-H", "radicals_formed": "ON=[C]c1nnon1 + [H] (hydrogen atom)", "bond_dissociation_enthalpy_kcal_per_mol": 107.7}